Electron affinities of radicals (computed, isolated molecules, 298.15 K, ±0.4 kcal/mol)

radical,anion,electron affinity (kcal/mol)
N#CCC(=O)[CH]S,N#CCC(=O)[CH-]S,52.5
N#CCC(=O)C[S],N#CCC(=O)C[S-],67.9
N#C[CH]C(=O)CS,N#C[CH-]C(=O)CS,71.9